## Computed conformers (gas phase, atoms numbered as in the SMILES, hydrogens last, ±0.004 eV)

### CS(=O)(=O)C=S

conformer: shape | energy above the lowest (eV)
- 1: C1-S2-C5-S6 0° | 0.000
- 2: C1-S2-C5-S6 179° | 0.174

10
CS(=O)(=O)C=S conformer 1, 0.000 eV
C -0.2141 0.6638 1.1169
S -0.5507 -0.5151 -0.1449
O -0.4550 -1.8316 0.4105
O -1.7286 -0.1145 -0.8540
C 0.7903 -0.3763 -1.3072
S 2.0381 0.6235 -1.2042
H -1.0468 0.5555 1.8088
H -0.1965 1.6609 0.6897
H 0.7244 0.4204 1.6036
H 0.6390 -1.0866 -2.1191

10
CS(=O)(=O)C=S conformer 2, 0.174 eV
C 0.1184 -0.4805 1.2413
S -0.6909 -0.1052 -0.2818
O -1.7072 0.8672 -0.0249
O -1.0035 -1.3331 -0.9439
C 0.6098 0.7041 -1.2176
S 0.3548 1.2293 -2.7060
H 0.4527 0.4422 1.7079
H 0.9436 -1.1617 1.0534
H -0.6343 -0.9626 1.8604
H 1.5567 0.8003 -0.6888

### OCCNC(=S)NCO

- 1: H10-O1-C2-C3 -72°; O1-C2-C3-N4 -54°; C2-C3-N4-C5 -171°; C3-N4-C5-S6 5°; N4-C5-N7-C8 -175° | 0.000
- 2: H10-O1-C2-C3 -93°; O1-C2-C3-N4 -76°; C2-C3-N4-C5 91°; C3-N4-C5-S6 157°; N4-C5-N7-C8 -177°; hydrogen bond N7-H···O1 1.94 Å | 0.022
- 3: H10-O1-C2-C3 -80°; O1-C2-C3-N4 61°; C2-C3-N4-C5 85°; C3-N4-C5-S6 -2°; N4-C5-N7-C8 174° | 0.036
- 4: H10-O1-C2-C3 173°; O1-C2-C3-N4 -58°; C2-C3-N4-C5 -164°; C3-N4-C5-S6 5°; N4-C5-N7-C8 -20°; hydrogen bond N4-H···O9 2.15 Å | 0.072
- 5: H10-O1-C2-C3 70°; O1-C2-C3-N4 -62°; C2-C3-N4-C5 -85°; C3-N4-C5-S6 3°; N4-C5-N7-C8 -19°; hydrogen bond N4-H···O9 2.11 Å | 0.080

19
OCCNC(=S)NCO conformer 1, 0.000 eV
O 0.2944 1.3439 -2.9893
C 1.4468 1.2935 -2.1556
C 1.3764 0.1433 -1.1743
N 0.1341 0.2440 -0.4418
C -0.1552 -0.5163 0.6340
S 0.9386 -1.5770 1.3154
N -1.4172 -0.3438 1.1187
C -1.8447 -1.0019 2.3334
O -1.2176 -0.5198 3.4887
H 0.3406 0.6177 -3.6145
H 1.4607 2.2403 -1.6196
H 2.3608 1.2194 -2.7466
H 1.4404 -0.8162 -1.6971
H 2.2097 0.1841 -0.4747
H -0.6318 0.6478 -0.9595
H -1.8616 0.5346 0.9058
H -1.6670 -2.0679 2.2046
H -2.9082 -0.8132 2.4467
H -0.2993 -0.8123 3.4256

19
OCCNC(=S)NCO conformer 2, 0.022 eV
O -1.2728 -0.7308 1.6625
C -1.2102 -1.8557 0.7864
C 0.0349 -1.8470 -0.0879
N -0.0002 -0.9014 -1.1904
C 0.4503 0.3804 -1.1464
S 0.8915 1.1688 -2.5561
N 0.5068 0.9436 0.0772
C 0.9197 2.3232 0.2321
O -0.0012 3.2434 -0.2793
H -0.8724 -0.9743 2.4982
H -2.0981 -1.8127 0.1591
H -1.2378 -2.7816 1.3634
H 0.9146 -1.6591 0.5336
H 0.1473 -2.8384 -0.5261
H 0.0121 -1.2758 -2.1231
H -0.1019 0.5509 0.7862
H 1.8913 2.4298 -0.2486
H 1.0070 2.5177 1.2973
H 0.0191 3.1190 -1.2382

19
OCCNC(=S)NCO conformer 3, 0.036 eV
O 0.8618 2.1720 -2.0759
C 1.7353 1.6098 -1.1091
C 1.1435 1.6789 0.2862
N -0.1076 0.9470 0.3886
C -0.1952 -0.3780 0.6275
S 1.1431 -1.3623 0.8011
N -1.4691 -0.8517 0.7234
C -1.7307 -2.2709 0.8400
O -1.4159 -2.9965 -0.3149
H 0.1960 1.5151 -2.2847
H 2.6502 2.1991 -1.1350
H 1.9834 0.5764 -1.3527
H 1.8497 1.2781 1.0121
H 0.9257 2.7168 0.5328
H -0.9551 1.4861 0.4275
H -2.1928 -0.3007 0.2913
H -2.7968 -2.3891 1.0098
H -1.1737 -2.6357 1.7003
H -0.4517 -2.9943 -0.3683

19
OCCNC(=S)NCO conformer 4, 0.072 eV
O -1.7812 0.6174 -1.8390
C -1.4292 -0.7603 -1.8802
C -1.2079 -1.2032 -0.4565
N -0.1712 -0.3854 0.1359
C 0.4565 -0.7296 1.2739
S 0.2234 -2.1593 2.0922
N 1.3409 0.2102 1.7414
C 1.9034 1.2394 0.9130
O 0.9736 2.2597 0.6078
H -1.8243 0.9565 -2.7335
H -0.5151 -0.9074 -2.4609
H -2.2293 -1.3576 -2.3224
H -2.1363 -1.1141 0.1123
H -0.8970 -2.2449 -0.4222
H -0.1776 0.5928 -0.1233
H 1.8578 -0.0970 2.5463
H 2.7744 1.6354 1.4340
H 2.2086 0.8458 -0.0565
H 0.6305 2.6015 1.4376

### CC(C)/C=N/C(=O)CO

- 1: C1-C2-C4-N5 -1°; C4-N5-C6-O7 49°; N5-C6-C8-O9 178°; C6-C8-O9-H20 6°; hydrogen bond O9-H···O7 2.06 Å | 0.000
- 2: C1-C2-C4-N5 -121°; C4-N5-C6-O7 50°; N5-C6-C8-O9 178°; C6-C8-O9-H20 5°; hydrogen bond O9-H···O7 2.06 Å | 0.000
- 3: C1-C2-C4-N5 120°; C4-N5-C6-O7 47°; N5-C6-C8-O9 179°; C6-C8-O9-H20 5°; hydrogen bond O9-H···O7 2.06 Å | 0.009
- 4: C1-C2-C4-N5 125°; C4-N5-C6-O7 -42°; N5-C6-C8-O9 -24°; C6-C8-O9-H20 43° | 0.102
- 5: C1-C2-C4-N5 -118°; C4-N5-C6-O7 44°; N5-C6-C8-O9 24°; C6-C8-O9-H20 -43° | 0.108

### O/N=C/[C@@H]1C[C@@]2(Cl)CCC[C@H]12

- 1: H12-O1-N2-C3 177°; N2-C3-C4-C5 142° | 0.000
- 2: H12-O1-N2-C3 -178°; N2-C3-C4-C5 -42° | 0.003
- 3: H12-O1-N2-C3 -180°; N2-C3-C4-C5 175° | 0.015

### O/N=C/[C@@H]1C[C@]2(Cl)CCC[C@@H]12

- 1: H12-O1-N2-C3 179°; N2-C3-C4-C5 -1° | 0.000
- 2: H12-O1-N2-C3 -180°; N2-C3-C4-C5 107° | 0.004
- 3: H12-O1-N2-C3 -180°; N2-C3-C4-C5 -128° | 0.009

### O/N=C/[C@@H]1C[C@]2(Cl)CCC[C@H]12

- 1: H12-O1-N2-C3 178°; N2-C3-C4-C5 -1° | 0.000
- 2: H12-O1-N2-C3 -179°; N2-C3-C4-C5 -133° | 0.032
- 3: H12-O1-N2-C3 179°; N2-C3-C4-C5 0° | 0.107
- 4: H12-O1-N2-C3 180°; N2-C3-C4-C5 127° | 0.169